Computed enthalpies of isomers (gas phase, 298.15 K, from a machine-learned potential, ±0.012 eV):

C12H18O:

isomer: relative enthalpy (eV)
C=C[C@H](C=O)C[C@H](C=C)C1CCC1: 0.018
C=C[C@H](C=O)C[C@@H](C=C)C1CCC1: 0.000

C12H22N4O4S3:

CN(C)[C@H]1CC[C@H](Cc2csnc2S(N)(=O)=O)C[C@@H]1S(N)(=O)=O: 0.000
CN(C)[C@H]1CC[C@H](Cc2csnc2S(N)(=O)=O)C[C@H]1S(N)(=O)=O: 0.138
CN(C)[C@H]1CC[C@@H](Cc2csnc2S(N)(=O)=O)C[C@H]1S(N)(=O)=O: 0.215
CN(C)[C@H]1CC[C@@H](Cc2csnc2S(N)(=O)=O)C[C@@H]1S(N)(=O)=O: 0.230